Geometry, calculated (isolated molecules, Å, at the energy minimum):

O=[N+]([O-])c1cc(CCO)n[nH]1, C5H7N3O3:

Rotational constants (GHz): 3.680, 0.540, 0.479

18
C5H7N3O3
O -0.43 -3.48 -2.11
N -0.12 -2.35 -2.46
O 0.14 -1.99 -3.60
C -0.04 -1.35 -1.43
C -0.26 -1.41 -0.08
C -0.03 -0.10 0.36
C -0.11 0.44 1.75
C -0.20 1.96 1.80
O 0.99 2.59 1.36
N 0.32 0.70 -0.67
N 0.31 -0.09 -1.75
H -0.56 -2.28 0.48
H -0.99 0.02 2.23
H 0.76 0.12 2.32
H -0.35 2.28 2.83
H -1.05 2.30 1.21
H 1.09 2.36 0.43
H 0.53 0.26 -2.66

O=[N+]([O-])c1cc[nH]n1, C3H3N3O2:

Rotational constants (GHz): 5.524, 1.723, 1.313

11
C3H3N3O2
O 2.40 0.37 -1.23
N 1.64 1.05 -0.56
O 1.81 2.21 -0.24
C 0.43 0.39 -0.11
C 0.08 -0.94 -0.36
C -1.13 -1.07 0.27
N -1.40 0.13 0.82
N -0.46 1.05 0.61
H 0.64 -1.68 -0.92
H -1.81 -1.90 0.36
H -2.21 0.39 1.36

O=[N+]([O-])c1ccc(-c2cc(C(F)F)n[nH]2)cc1, C10H7F2N3O2:

Rotational constants (GHz): 1.692, 0.164, 0.154

24
C10H7F2N3O2
O -0.87 -5.24 -0.81
N -0.77 -4.31 -1.60
O -0.85 -4.41 -2.82
C -0.55 -2.97 -1.04
C -0.45 -1.90 -1.91
C -0.25 -0.63 -1.38
C -0.14 -0.45 0.00
C 0.07 0.89 0.54
C 0.65 2.01 -0.01
C 0.56 2.99 1.00
C 1.03 4.40 0.98
F 0.46 5.07 -0.05
F 2.38 4.45 0.77
N -0.03 2.52 2.09
N -0.31 1.25 1.80
C -0.23 -1.56 0.85
C -0.44 -2.83 0.33
H -0.54 -2.06 -2.97
H -0.20 0.22 -2.03
H 1.10 2.11 -0.98
H 0.81 4.91 1.91
H -0.82 0.70 2.46
H -0.10 -1.45 1.92
H -0.51 -3.70 0.96